Reaction enthalpies from bond strengths, calculated (gas phase, 298.15 K, bond dissociation enthalpies in kJ/mol, from a machine-learned potential, ±2 kJ/mol):

CSCOC(=O)c1cccc(CO)c1 + water (O) → hydrogen peroxide (OO) + CSCOC(=O)c1cccc(C)c1; broken O-C in CSCOC(=O)c1cccc(CO)c1 339.4, O-H in water (O) 496.4; formed O-O in hydrogen peroxide (OO) 209.5, C-H in CSCOC(=O)c1cccc(C)c1 376.3; ΔH 835.8 - 585.8 = 250.0 kJ/mol

CCCC(C)OS(=O)(=O)O + methane (C) → ethane (CC) + CCCCOS(=O)(=O)O; broken C-C in CCCC(C)OS(=O)(=O)O 385.7, C-H in methane (C) 438.0; formed C-C in ethane (CC) 376.5, C-H in CCCCOS(=O)(=O)O 417.8; ΔH 823.7 - 794.3 = 29.4 kJ/mol

CCCC(C)CSC + ammonia (N) → CSN + CCCC(C)C; broken S-C in CCCC(C)CSC 305.6, N-H in ammonia (N) 448.6; formed S-N in CSN 280.9, C-H in CCCC(C)C 425.2; ΔH 754.2 - 706.1 = 48.1 kJ/mol